## Heats of reaction (computed, isolated molecules, 298.15 K, machine-learned potential, ±0.4 kcal/mol)

{"reaction": "OCC=C[SiH3] + O (water) = OCC(O)C[SiH3]", "reaction_enthalpy_kcal_per_mol": -12.5, "gibbs_energy_of_reaction_kcal_per_mol": -1.2}